**Bonds broken and formed, computed (gas phase, 298.15 K, bond dissociation enthalpies in kJ/mol, ±2 kJ/mol)**

C=COC(C=CCC#N)CO + O -> N#CCC=CO + C=COCCO
Broken: C-C in C=COC(C=CCC#N)CO 423, O-H in O 496
Formed: C-O in N#CCC=CO 461, C-H in C=COCCO 410
ΔH = 919 - 871 = 48 kJ/mol

C=COC(C=CCO)c1ccco1 + O -> C=COC(O)C=CCO + c1ccoc1
Broken: C-C in C=COC(C=CCO)c1ccco1 388, O-H in O 496
Formed: C-O in C=COC(O)C=CCO 356, C-H in c1ccoc1 502
ΔH = 884 - 858 = 26 kJ/mol

C=COC(C=CF)CCl + O -> OC(C=CF)CCl + C=CO
Broken: C-O in C=COC(C=CF)CCl 218, O-H in O 496
Formed: C-O in OC(C=CF)CCl 347, O-H in C=CO 358
ΔH = 714 - 705 = 9 kJ/mol